Reaction thermochemistry, computed (gas phase, 298.15 K, machine-learned potential, ±3 kJ/mol)

| reaction | ΔH (kJ/mol) | Gibbs energy of reaction (kJ/mol) |
| --- | --- | --- |
| CN(C[SiH3])N=O + ClCl → CN(N=O)C([SiH3])Cl + Cl | -121.2 | -117.6 |
| CN(C[SiH3])N=O + ClCl → O=NN(C[SiH3])CCl + Cl | -116.5 | -113.9 |
| C#CCCN(C)C=O + OO → C#CCCN(C)C(=O)O + O | -341.2 | -338.8 |
| C#CCCN(C)C=O + [H][H] → C=CCCN(C)C=O | -167.6 | -131.2 |
| C#CCCN(C)C=O + ClCl → C#CC(Cl)CN(C)C=O + Cl | -111.7 | -109.4 |
| C#CCCN(C)C=O + C → C#CCC + CN(C)C=O | 18.5 | 7.3 |
| C=C(C)CN(C=O)CN + C → C=C(C)C + CN(C=O)CN | 19.8 | 10.0 |
| C=C(C)CN(C=O)CN + C → C=CC + CCN(C=O)CN | 27.2 | 18.2 |
| C=C(C)CN(C=O)CN + ClCl → C=C(CCl)CN(C=O)CN + Cl | -113.8 | -110.8 |
| C=C(C)CN(C=O)CN + Cl → CC(CCl)CN(C=O)CN | -52.5 | -5.1 |